**Calculated bond lengths and angles (gas phase, atoms numbered as in the SMILES, hydrogens last)**

**Nc1nnc(CC(F)(F)F)[nH]1**

bond,length (Å)
N1-C2,1.384
C2:N3,1.304
N3:N4,1.389
N4:C5,1.301
C5-C6,1.486
C6-C7,1.507
C7-F8,1.349
C7-F9,1.333
C7-F10,1.331
C5:N11,1.371
N11:C2,1.362

angle,value (degrees)
N1-C2-N3,126.4
N1-C2-N11,122.7
N3-C2-N11,110.8
C2-N3-N4,106.9
N3-N4-C5,107.6
N4-C5-C6,124.7
N4-C5-N11,110.3
C6-C5-N11,125.0
C5-C6-C7,113.2
C6-C7-F8,111.0
C6-C7-F9,111.1
C6-C7-F10,112.6
F8-C7-F9,107.0
F8-C7-F10,107.0

**Nc1nnc(Cl)cc1[C@H](CO)NC(=O)N1CC[C@H]2CCNC[C@@H]21**

bond,length (Å)
N1-C2,1.388
C2:N3,1.327
N3:N4,1.337
N4:C5,1.311
C5-Cl6,1.726
C5:C7,1.400
C7:C8,1.371
C8-C9,1.512
C9-C10,1.530
C10-O11,1.423
C9-N12,1.456
N12-C13,1.396
C13=O14,1.222
C13-N15,1.360
N15-C16,1.473
C16-C17,1.534
C17-C18,1.520
C18-C19,1.514
C19-C20,1.528
C20-N21,1.459
N21-C22,1.462
C22-C23,1.517
C8:C2,1.417
C23-N15,1.460
C23-C18,1.521

angle,value (degrees)
N1-C2-N3,115.7
N1-C2-C8,121.1
N3-C2-C8,123.1
C2-N3-N4,120.5
N3-N4-C5,118.6
N4-C5-Cl6,116.6
N4-C5-C7,124.3
Cl6-C5-C7,119.1
C5-C7-C8,117.8
C7-C8-C9,120.3
C7-C8-C2,115.7
C9-C8-C2,123.9
C8-C9-C10,115.2
C8-C9-N12,111.4

**Nc1nnc(Cl)cc1[C@H](CO)NC(=O)N1CC[C@@H]2CCNC[C@@H]21**

bond,length (Å)
N1-C2,1.379
C2:N3,1.332
N3:N4,1.336
N4:C5,1.312
C5-Cl6,1.729
C5:C7,1.398
C7:C8,1.372
C8-C9,1.512
C9-C10,1.526
C10-O11,1.419
C9-N12,1.455
N12-C13,1.383
C13=O14,1.229
C13-N15,1.353
N15-C16,1.466
C16-C17,1.527
C17-C18,1.530
C18-C19,1.526
C19-C20,1.520
C20-N21,1.458
N21-C22,1.453
C22-C23,1.529
C8:C2,1.416
C23-N15,1.460
C23-C18,1.535

angle,value (degrees)
N1-C2-N3,116.5
N1-C2-C8,120.8
N3-C2-C8,122.7
C2-N3-N4,120.4
N3-N4-C5,118.7
N4-C5-Cl6,116.5
N4-C5-C7,124.3
Cl6-C5-C7,119.1
C5-C7-C8,117.5
C7-C8-C9,121.6
C7-C8-C2,116.0
C9-C8-C2,122.3
C8-C9-C10,110.3
C8-C9-N12,112.1

**Nc1nnc(NC(=O)Nc2cccc3ccccc23)o1**

bond,length (Å)
N1-C2,1.365
C2:N3,1.283
N3:N4,1.415
N4:C5,1.287
C5-N6,1.359
N6-C7,1.411
C7=O8,1.212
C7-N9,1.354
N9-C10,1.407
C10:C11,1.376
C11:C12,1.410
C12:C13,1.367
C13:C14,1.416
C14:C15,1.416
C15:C16,1.370
C16:C17,1.409
C17:C18,1.373
C18:C19,1.420
C5:O20,1.357
O20:C2,1.366
C19:C10,1.433
C19:C14,1.421

angle,value (degrees)
N1-C2-N3,129.3
N1-C2-O20,116.6
N3-C2-O20,113.9
C2-N3-N4,105.3
N3-N4-C5,105.8
N4-C5-N6,129.9
N4-C5-O20,113.7
N6-C5-O20,116.4
C5-N6-C7,128.3
N6-C7-O8,118.1
N6-C7-N9,114.0
O8-C7-N9,128.0
C7-N9-C10,126.9
N9-C10-C11,122.8

**Nc1nnc(NO)s1**

bond,length (Å)
N1-C2,1.379
C2:N3,1.295
N3:N4,1.380
N4:C5,1.289
C5-N6,1.395
N6-O7,1.429
C5:S8,1.735
S8:C2,1.741

angle,value (degrees)
N1-C2-N3,123.4
N1-C2-S8,121.6
N3-C2-S8,114.9
C2-N3-N4,112.1
N3-N4-C5,112.2
N4-C5-N6,122.6
N4-C5-S8,115.4
N6-C5-S8,121.7
C5-N6-O7,109.9
C5-S8-C2,85.3